# Molecules heated until they break, 1.5 ps at each temperature, calculated

| SMILES | first breaks at (K) | bonds broken | pieces |
| --- | --- | --- | --- |
| [SiH3]SNNc1ccc(C23CC(c4ccc(NNS[SiH3])cc4)(C2)C3)cc1 | 2500 | N–N | C17H20N3SSi and SiH4NS |
| O=C(Nc1ccc(F)cc1)C(F)(F)S(=O)(=O)c1ccc(Br)cc1 | 3200 | 2 C–S | C8H5F3NO, C6H4Br and SO2 |
| O=C(O)[SiH]1O[SiH2]O[SiH](C(=O)O)O1 | 3200 | C–O and C–Si | CH6O6Si3 and CO |
| COc1ccc(NCC2CCCC(CNc3ccc(OC)cc3)C2)cc1 | 3200 | C–O | C21H27N2O2 and CH3 |

---

SMILES,first breaks at (K),bonds broken,pieces
ONOOOOC1CCCCC1,1000,2 O–O,"C6H11O, H2NO2 and O2 (oxygen)"
NNNC12C3C4C1C1(NNN)C4(NNN)C3C21NNN,1800,3 C–C and N–N,C8H17N10 and H3N2
[N-]=[N+]=NSOC(=O)C(C#COBr)C(F)(F)OOSSBr,1000,Br–O and O–O,"C5HF2N3O4S, S2BrO and Br"
COOOC1C(OOOC)C(OOOC)C1OOOC,1800,2 C–C and 4 O–O,4 CH3O2 and 2 C2H2O2
NNNNC(=O)C1COCCOC(P)CO1,3200,"C–O, 2 N–H, 2 N–N and P–H","C7H14NO4P, H3N and N2"
O=C(NC(=O)OSSP)OSSP,3200,"C–N, O–S and P–S","CH3NO2PS2, CO2 (carbon dioxide), H2P and S2"
C1CC1NC1CC1,4000,"3 C–C, C–H and C–N","C3H5, C2H4, CHN and H"
[N-]=[N+]=N[SiH](O)C(F)(F)C12CC3CC(CC(C3)C1)C2,4000,"C–C, C–F and N–Si",C11H17F2OSi and N3
[N-]=[N+]=NC=Cc1cc(C=CN=[N+]=[N-])c(C=CN=[N+]=[N-])c(C=CN=[N+]=[N-])c1C=CN=[N+]=[N-],2500,3 N=N,C16H11N9 and 3 N2 (nitrogen)
N#CPSSP1(NNOO/C=C/N)=N[PH](N)=N[PH2]=N1,1000,O–O,CH8N7OP4S2 and C2H4NO
Nc1ccc2c(c1)C1(N)c3ccccc3C2c2ccccc21,none up to 4000,none,C20H16N2
O=CNNNc1ccc2c(c1)C1c3ccccc3C2(C#C/C=C/SSC2CC2)c2ccc(PCl)cc21,3200,C–C and C–S,C25H18ClN3OPS2 and C3H5
CC(C)(C)c1ccc2c(OOC(=O)OC#N)cc([SiH2]c3ccc(C(=O)OC4CC4)cc3)c(NO)c2c1,1000,C–O and O–O,"C24H26NO4Si, CO2 and CNO"
CC(C)(C)NC(C)(C)C,4000,"2 C–C, C–H and C–N","C3H7N, C3H5, 2 CH3 and H"
O=C(NBr)[SiH2][SiH]1O[SiH]([SiH2]C(=O)NBr)O[Si]([SiH2]C(=O)NBr)([SiH2]C(=O)NBr)O1,2500,"2 Br–N, 2 C–Si and N–H","C3H12Br3N3O6Si7, CHNO and HBr"
N#CBC(F)(F)c1ccc2c(c1)C1c3ccccc3C2(N=[N+]=[N-])c2cc(C#CC(=O)O/N=N/N=[N+]=[N-])ccc21,1800,"B–C, C–C, C–F, N–N and N–O","C23H11FN3, CHBFN, CO2, N3 and N2 (nitrogen)"
C=Cc1ccc2c(c1)C1(C=C)c3ccccc3C2(C=C)c2cc(C=C)ccc21,4000,C–C and C–H,C28H21 and H
O=C(NO)P[PH]1=NP(PC(=O)NO)(PC(=O)NO)=NP(PC(=O)NO)(PC(=O)NO)=N1,2500,"C–P, N–O and P–H","C4H13N7O8P8, CHNO, HO and H"
POc1ccsc1OP,3200,O–P,C4H4O2PS and H2P
CC(C)(C)CSSc1ccc2c(c1)C1c3ccccc3C2(SSCC(C)(C)C)c2cc(SSCC(C)(C)C)ccc21,2500,C–S,C30H33S6 and C5H11